Calculated enthalpies of isomers (gas phase, 298.15 K, machine-learned potential, ±0.3 kcal/mol):

C15H19N7OS:

isomer                                                 ΔH relative to the lowest isomer listed (kcal/mol)
O[C@@H]([C@@H]1CCNC1)[C@@]1(/N=N/c2ccncn2)CCc2nnsc2C1  0.0
O[C@@H]([C@@H]1CCNC1)[C@]1(/N=N/c2ccncn2)CCc2nnsc2C1   0.4
O[C@@H]([C@H]1CCNC1)[C@@]1(/N=N/c2ccncn2)CCc2nnsc2C1   2.3

C8H12BN9O5S:

isomer                                            ΔH relative to the lowest isomer listed (kcal/mol)
CO[C@@]1(Oc2nnns2)C[C@H](NC(=O)c2nnnn2B(O)O)CN1   0.0
CO[C@@]1(Oc2nnns2)C[C@@H](NC(=O)c2nnnn2B(O)O)CN1  0.0

C10H10N2:

isomer                       ΔH relative to the lowest isomer listed (kcal/mol)
N#CC[C@@H]1C[C@H]1c1ccncc1   0.0
N#CC[C@@H]1C[C@@H]1c1ccncc1  0.4